## Effects of one substituent, computed (gas phase, 298.15 K, machine-learned potential, ±2 kJ/mol)

### Bond dissociation enthalpy

substituent: molecule | product | bond dissociation enthalpy (kJ/mol)
dimethylamino: CN(C)COC(=O)C(N)C(C)(C)C | CN(C)CO[C]=O + CC(C)(C)[CH]N | 353.1
cyano: CC(C)(C)C(N)C(=O)OCC#N | CC(C)(C)[CH]N + N#CCO[C]=O | 371.8
carboxy: CC(C)(C)C(N)C(=O)OCC(=O)O | CC(C)(C)[CH]N + O=[C]OCC(=O)O | 369.9
trifluoromethyl: CC(C)(C)C(N)C(=O)OCC(F)(F)F | CC(C)(C)[CH]N + O=[C]OCC(F)(F)F | 368.1
methylthio: CSCOC(=O)C(N)C(C)(C)C | CSCO[C]=O + CC(C)(C)[CH]N | 360.3
chloro: CC(C)(C)C(N)C(=O)OCCl | CC(C)(C)[CH]N + O=[C]OCCl | 366.2
vinyl: C=CCOC(=O)C(N)C(C)(C)C | C=CCO[C]=O + CC(C)(C)[CH]N | 361.6
formyl: CC(C)(C)C(N)C(=O)OCC=O | CC(C)(C)[CH]N + O=[C]OCC=O | 369.7
phenyl: CC(C)(C)C(N)C(=O)OCc1ccccc1 | CC(C)(C)[CH]N + O=[C]OCc1ccccc1 | 364.5
hydroxy: CC(C)(C)C(N)C(=O)OCO | CC(C)(C)[CH]N + O=[C]OCO | 365.1
methyl: CCOC(=O)C(N)C(C)(C)C | CCO[C]=O + CC(C)(C)[CH]N | 359.9
cyclopropyl: CC(C)(C)C(N)C(=O)OCC1CC1 | CC(C)(C)[CH]N + O=[C]OCC1CC1 | 359.9
acetyl: CC(=O)COC(=O)C(N)C(C)(C)C | CC(=O)CO[C]=O + CC(C)(C)[CH]N | 369.1
benzyl: CC(C)(C)C(N)C(=O)OCCc1ccccc1 | CC(C)(C)[CH]N + O=[C]OCCc1ccccc1 | 364.7
acetoxy: CC(=O)OCOC(=O)C(N)C(C)(C)C | CC(=O)OCO[C]=O + CC(C)(C)[CH]N | 360.6
aminomethyl: CC(C)(C)C(N)C(=O)OCCN | CC(C)(C)[CH]N + NCCO[C]=O | 361.6
bromo: CC(C)(C)C(N)C(=O)OCBr | CC(C)(C)[CH]N + O=[C]OCBr | 367.6
methylsulfonyl: CC(C)(C)C(N)C(=O)OCS(C)(=O)=O | CC(C)(C)[CH]N + CS(=O)(=O)CO[C]=O | 367.3
ethyl: CCCOC(=O)C(N)C(C)(C)C | CCCO[C]=O + CC(C)(C)[CH]N | 361.2
methoxycarbonyl: COC(=O)COC(=O)C(N)C(C)(C)C | COC(=O)CO[C]=O + CC(C)(C)[CH]N | 369.5
methoxy: COCOC(=O)C(N)C(C)(C)C | COCO[C]=O + CC(C)(C)[CH]N | 355.4
fluoro: CC(C)(C)C(N)C(=O)OCF | CC(C)(C)[CH]N + O=[C]OCF | 362.2
mercapto: CC(C)(C)C(N)C(=O)OCS | CC(C)(C)[CH]N + O=[C]OCS | 364.7
amino: CC(C)(C)C(N)C(=O)OCN | CC(C)(C)[CH]N + NCO[C]=O | 361.1
ethynyl: C#CCOC(=O)C(N)C(C)(C)C | C#CCO[C]=O + CC(C)(C)[CH]N | 364.4
isopropyl: CC(C)COC(=O)C(N)C(C)(C)C | CC(C)CO[C]=O + CC(C)(C)[CH]N | 360.9
tert-butyl: CC(C)(C)COC(=O)C(N)C(C)(C)C | CC(C)(C)CO[C]=O + CC(C)(C)[CH]N | 361.8
nitro: CC(C)(C)C(N)C(=O)OC[N+](=O)[O-] | CC(C)(C)[CH]N + O=[C]OC[N+](=O)[O-] | 377.1
H: COC(=O)C(N)C(C)(C)C | CO[C]=O + CC(C)(C)[CH]N | 361.5
hydroxymethyl: CC(C)(C)C(N)C(=O)OCCO | CC(C)(C)[CH]N + O=[C]OCCO | 362.9
acetamido: CC(=O)NCOC(=O)C(N)C(C)(C)C | CC(=O)NCO[C]=O + CC(C)(C)[CH]N | 363.6
carbamoyl: CC(C)(C)C(N)C(=O)OCC(N)=O | CC(C)(C)[CH]N + NC(=O)CO[C]=O | 364.3

carbamoyl: CS(=O)(=O)c1ccc(C(N)=O)cc1 | CS(=O)(=O)c1c[c]c(C(N)=O)cc1 + [H] | 466.0
aminomethyl: CS(=O)(=O)c1ccc(CN)cc1 | CS(=O)(=O)c1c[c]c(CN)cc1 + [H] | 472.9
amino: CS(=O)(=O)c1ccc(N)cc1 | CS(=O)(=O)c1c[c]c(N)cc1 + [H] | 475.9
bromo: CS(=O)(=O)c1ccc(Br)cc1 | CS(=O)(=O)c1c[c]c(Br)cc1 + [H] | 479.2
fluoro: CS(=O)(=O)c1ccc(F)cc1 | CS(=O)(=O)c1c[c]c(F)cc1 + [H] | 484.5
H: CS(=O)(=O)c1ccccc1 (methylsulfonylbenzene) | CS(=O)(=O)c1c[c]ccc1 + [H] | 473.7
dimethylamino: CN(C)c1ccc(S(C)(=O)=O)cc1 | CN(C)c1[c]cc(S(C)(=O)=O)cc1 + [H] | 467.4
nitro: CS(=O)(=O)c1ccc([N+](=O)[O-])cc1 | CS(=O)(=O)c1c[c]c([N+](=O)[O-])cc1 + [H] | 485.5
vinyl: C=Cc1ccc(S(C)(=O)=O)cc1 | C=Cc1[c]cc(S(C)(=O)=O)cc1 + [H] | 470.9
mercapto: CS(=O)(=O)c1ccc(S)cc1 | CS(=O)(=O)c1c[c]c(S)cc1 + [H] | 474.0
acetamido: CC(=O)Nc1ccc(S(C)(=O)=O)cc1 | CC(=O)Nc1[c]cc(S(C)(=O)=O)cc1 + [H] | 474.3
chloro: CS(=O)(=O)c1ccc(Cl)cc1 | CS(=O)(=O)c1c[c]c(Cl)cc1 + [H] | 481.1
acetoxy: CC(=O)Oc1ccc(S(C)(=O)=O)cc1 | CC(=O)Oc1[c]cc(S(C)(=O)=O)cc1 + [H] | 476.9
methylsulfonyl: CS(=O)(=O)c1ccc(S(C)(=O)=O)cc1 | CS(=O)(=O)c1[c]cc(S(C)(=O)=O)cc1 + [H] | 480.3
hydroxy: CS(=O)(=O)c1ccc(O)cc1 | CS(=O)(=O)c1c[c]c(O)cc1 + [H] | 476.2
methyl: Cc1ccc(S(C)(=O)=O)cc1 | Cc1[c]cc(S(C)(=O)=O)cc1 + [H] | 473.0
methoxy: COc1ccc(S(C)(=O)=O)cc1 | COc1[c]cc(S(C)(=O)=O)cc1 + [H] | 472.9
hydroxymethyl: CS(=O)(=O)c1ccc(CO)cc1 | CS(=O)(=O)c1c[c]c(CO)cc1 + [H] | 473.8
phenyl: CS(=O)(=O)c1ccc(-c2ccccc2)cc1 | CS(=O)(=O)c1c[c]c(-c2ccccc2)cc1 + [H] | 472.7
methylthio: CSc1ccc(S(C)(=O)=O)cc1 | CSc1[c]cc(S(C)(=O)=O)cc1 + [H] | 470.9
cyano: CS(=O)(=O)c1ccc(C#N)cc1 | CS(=O)(=O)c1c[c]c(C#N)cc1 + [H] | 481.2
isopropyl: CC(C)c1ccc(S(C)(=O)=O)cc1 | CC(C)c1[c]cc(S(C)(=O)=O)cc1 + [H] | 470.6
benzyl: CS(=O)(=O)c1ccc(Cc2ccccc2)cc1 | CS(=O)(=O)c1c[c]c(Cc2ccccc2)cc1 + [H] | 473.2
formyl: CS(=O)(=O)c1ccc(C=O)cc1 | CS(=O)(=O)c1c[c]c(C=O)cc1 + [H] | 476.1
acetyl: CC(=O)c1ccc(S(C)(=O)=O)cc1 | CC(=O)c1[c]cc(S(C)(=O)=O)cc1 + [H] | 469.8
tert-butyl: CC(C)(C)c1ccc(S(C)(=O)=O)cc1 | CC(C)(C)c1[c]cc(S(C)(=O)=O)cc1 + [H] | 467.7
ethynyl: C#Cc1ccc(S(C)(=O)=O)cc1 | C#Cc1[c]cc(S(C)(=O)=O)cc1 + [H] | 478.9
ethyl: CCc1ccc(S(C)(=O)=O)cc1 | CCc1[c]cc(S(C)(=O)=O)cc1 + [H] | 473.0
trifluoromethyl: CS(=O)(=O)c1ccc(C(F)(F)F)cc1 | CS(=O)(=O)c1c[c]c(C(F)(F)F)cc1 + [H] | 479.9
methoxycarbonyl: COC(=O)c1ccc(S(C)(=O)=O)cc1 | COC(=O)c1[c]cc(S(C)(=O)=O)cc1 + [H] | 477.7
carboxy: CS(=O)(=O)c1ccc(C(=O)O)cc1 | CS(=O)(=O)c1c[c]c(C(=O)O)cc1 + [H] | 478.4
propynyl: CC#Cc1ccc(S(C)(=O)=O)cc1 | CC#Cc1[c]cc(S(C)(=O)=O)cc1 + [H] | 478.2
cyclopropyl: CS(=O)(=O)c1ccc(C2CC2)cc1 | CS(=O)(=O)c1c[c]c(C2CC2)cc1 + [H] | 470.7

### Hydrolysis of the C(=O)-N bond with O

substituent: molecule | product | reaction enthalpy (kJ/mol)
methoxy: COCNC(=O)C(N)Cc1ccccc1 | COCN + NC(Cc1ccccc1)C(=O)O | 30.1
amino: NCNC(=O)C(N)Cc1ccccc1 | NC(Cc1ccccc1)C(=O)O + NCN | 38.2
acetoxy: CC(=O)OCNC(=O)C(N)Cc1ccccc1 | CC(=O)OCN + NC(Cc1ccccc1)C(=O)O | 27.3
chloro: NC(Cc1ccccc1)C(=O)NCCl | NC(Cc1ccccc1)C(=O)O + NCCl | 19.6
vinyl: C=CCNC(=O)C(N)Cc1ccccc1 | C=CCN + NC(Cc1ccccc1)C(=O)O | 36.0
H: CNC(=O)C(N)Cc1ccccc1 | CN + NC(Cc1ccccc1)C(=O)O | 37.5
hydroxy: NC(Cc1ccccc1)C(=O)NCO | NC(Cc1ccccc1)C(=O)O + NCO | 33.3
methoxycarbonyl: COC(=O)CNC(=O)C(N)Cc1ccccc1 | COC(=O)CN + NC(Cc1ccccc1)C(=O)O | 33.1
formyl: NC(Cc1ccccc1)C(=O)NCC=O | NC(Cc1ccccc1)C(=O)O + NCC=O | 30.3
trifluoromethyl: NC(Cc1ccccc1)C(=O)NCC(F)(F)F | NC(Cc1ccccc1)C(=O)O + NCC(F)(F)F | 28.7
isopropyl: CC(C)CNC(=O)C(N)Cc1ccccc1 | CC(C)CN + NC(Cc1ccccc1)C(=O)O | 44.5
mercapto: NC(Cc1ccccc1)C(=O)NCS | NC(Cc1ccccc1)C(=O)O + NCS | 32.3
bromo: NC(Cc1ccccc1)C(=O)NCBr | NC(Cc1ccccc1)C(=O)O + NCBr | 18.1
fluoro: NC(Cc1ccccc1)C(=O)NCF | NC(Cc1ccccc1)C(=O)O + NCF | 14.8
methyl: CCNC(=O)C(N)Cc1ccccc1 | CCN + NC(Cc1ccccc1)C(=O)O | 38.9
hydroxymethyl: NC(Cc1ccccc1)C(=O)NCCO | NC(Cc1ccccc1)C(=O)O + NCCO | 36.2
methylsulfonyl: CS(=O)(=O)CNC(=O)C(N)Cc1ccccc1 | CS(=O)(=O)CN + NC(Cc1ccccc1)C(=O)O | 36.8
ethyl: CCCNC(=O)C(N)Cc1ccccc1 | CCCN + NC(Cc1ccccc1)C(=O)O | 42.3
aminomethyl: NCCNC(=O)C(N)Cc1ccccc1 | NC(Cc1ccccc1)C(=O)O + NCCN | 39.5
tert-butyl: CC(C)(C)CNC(=O)C(N)Cc1ccccc1 | CC(C)(C)CN + NC(Cc1ccccc1)C(=O)O | 44.8
2-furyl: NC(Cc1ccccc1)C(=O)NCc1ccco1 | NC(Cc1ccccc1)C(=O)O + NCc1ccco1 | 33.9
cyano: N#CCNC(=O)C(N)Cc1ccccc1 | N#CCN + NC(Cc1ccccc1)C(=O)O | 29.0
carboxy: NC(Cc1ccccc1)C(=O)NCC(=O)O | NC(Cc1ccccc1)C(=O)O + NCC(=O)O | 31.4
cyclopropyl: NC(Cc1ccccc1)C(=O)NCC1CC1 | NC(Cc1ccccc1)C(=O)O + NCC1CC1 | 40.2
ethynyl: C#CCNC(=O)C(N)Cc1ccccc1 | C#CCN + NC(Cc1ccccc1)C(=O)O | 30.0
nitro: NC(Cc1ccccc1)C(=O)NC[N+](=O)[O-] | NC(Cc1ccccc1)C(=O)O + NC[N+](=O)[O-] | 28.4
acetyl: CC(=O)CNC(=O)C(N)Cc1ccccc1 | CC(=O)CN + NC(Cc1ccccc1)C(=O)O | 33.1
methylthio: CSCNC(=O)C(N)Cc1ccccc1 | CSCN + NC(Cc1ccccc1)C(=O)O | 37.2
dimethylamino: CN(C)CNC(=O)C(N)Cc1ccccc1 | CN(C)CN + NC(Cc1ccccc1)C(=O)O | 38.7